**Reaction enthalpies from bond strengths (calculated, isolated molecules, 298.15 K, bond dissociation enthalpies in kJ/mol, from a machine-learned potential, ±2 kJ/mol)**

FC(F)(F)N1CCCC1 + water (O) -> ON1CCCC1 + fluoroform (FC(F)F)
Broken: N-C in FC(F)(F)N1CCCC1 395, O-H in water (O) 496
Formed: N-O in ON1CCCC1 249, C-H in fluoroform (FC(F)F) 446
ΔH = 891 - 695 = 196 kJ/mol

FC1CCN(Cl)C1 + hydrogen chloride (Cl) -> chlorine (ClCl) + FC1CCNC1
Broken: Cl-N in FC1CCN(Cl)C1 228, Cl-H in hydrogen chloride (Cl) 431
Formed: Cl-Cl in chlorine (ClCl) 242, N-H in FC1CCNC1 384
ΔH = 659 - 626 = 33 kJ/mol